**Calculated electron affinities of radicals (gas phase, 298.15 K, machine-learned potential, ±1.9 kJ/mol)**

| radical | anion | electron affinity (kJ/mol) |
| --- | --- | --- |
| [O]Nc1cc(F)cnn1 | [O-]Nc1cc(F)cnn1 | 174 |
| O[N]c1cc(F)cnn1 | O[N-]c1cc(F)cnn1 | 222 |
| [O]Nc1cc(S)co1 | [O-]Nc1cc(S)co1 | 120 |
| O[N]c1cc(S)co1 | O[N-]c1cc(S)co1 | 139 |
| ONc1cc([S])co1 | ONc1cc([S-])co1 | 216 |
| [O]Nc1cc[nH]c1 | [O-]Nc1cc[nH]c1 | 42 |
| O[N]c1cc[nH]c1 | O[N-]c1cc[nH]c1 | 54 |
| ONC1=C[N]C=C1 | ONc1cc[n-]c1 | 211 |